Bond lengths and angles, computed (gas phase, atoms numbered as in the SMILES, hydrogens last)

**COC/C=C/C=C/S(C)(=O)=O**

bond    length (Å)
C1-O2   1.410
O2-C3   1.403
C3-C4   1.489
C4=C5   1.338
C5-C6   1.449
C6=C7   1.338
C7-S8   1.749
S8-C9   1.767
S8=O10  1.434
S8=O11  1.434
C1-H12  1.094
C1-H13  1.094
C1-H14  1.085
C3-H15  1.099
C3-H16  1.099
C4-H17  1.085
C5-H18  1.082
C6-H19  1.085
C7-H20  1.082
C9-H21  1.088
C9-H22  1.086
C9-H23  1.087

angle       value (degrees)
C1-O2-C3    111.4
O2-C3-C4    110.5
C3-C4-C5    124.5
C4-C5-C6    121.7
C5-C6-C7    123.8
C6-C7-S8    120.4
C7-S8-C9    103.5
C7-S8-O10   107.9
C7-S8-O11   108.6
C9-S8-O10   107.4
C9-S8-O11   107.8
O10-S8-O11  120.4

**COC/C=C\C=C/S(C)(=O)=O**

bond    length (Å)
C1-O2   1.411
O2-C3   1.404
C3-C4   1.492
C4=C5   1.343
C5-C6   1.454
C6=C7   1.344
C7-S8   1.757
S8-C9   1.768
S8=O10  1.435
S8=O11  1.433
C1-H12  1.094
C1-H13  1.094
C1-H14  1.085
C3-H15  1.100
C3-H16  1.100
C4-H17  1.085
C5-H18  1.081
C6-H19  1.080
C7-H20  1.081
C9-H21  1.086
C9-H22  1.088
C9-H23  1.087

angle       value (degrees)
C1-O2-C3    111.0
O2-C3-C4    113.9
C3-C4-C5    131.7
C4-C5-C6    126.2
C5-C6-C7    126.4
C6-C7-S8    126.5
C7-S8-C9    103.3
C7-S8-O10   110.5
C7-S8-O11   106.6
C9-S8-O10   107.3
C9-S8-O11   107.8
O10-S8-O11  120.0

**OCC/C=C/C#C[C@@]1(O)[C@H](CO)[C@@H]1OC(F)(F)F**

bond     length (Å)
O1-C2    1.414
C2-C3    1.526
C3-C4    1.494
C4=C5    1.341
C5-C6    1.425
C6#C7    1.210
C7-C8    1.441
C8-O9    1.391
C8-C10   1.514
C10-C11  1.508
C11-O12  1.418
C10-C13  1.493
C13-O14  1.412
O14-C15  1.344
C15-F16  1.341
C15-F17  1.334
C15-F18  1.317
C13-C8   1.521
O1-H19   0.961
C2-H20   1.095
C2-H21   1.088
C3-H22   1.092
C3-H23   1.090
C4-H24   1.085
C5-H25   1.084
O9-H26   0.961
C10-H27  1.080
C11-H28  1.087
C11-H29  1.088
O12-H30  0.960
C13-H31  1.080

angle       value (degrees)
O1-C2-C3    112.1
C2-C3-C4    111.1
C3-C4-C5    123.7
C4-C5-C6    123.6
C5-C6-C7    178.4
C6-C7-C8    178.2
C7-C8-O9    116.6
C7-C8-C10   118.8
C7-C8-C13   116.8
O9-C8-C10   115.1
O9-C8-C13   118.1
C10-C8-C13  58.9
C8-C10-C11  119.9
C8-C10-C13  60.8